# Geometry and vibrations (computed, isolated molecules, Å, at the energy minimum)

## CC(=O)CCC=C=CB(O)O, C7H11BO3

Harmonic vibrations (cm^-1): 26, 45, 51, 71, 83, 111, 145, 188, 268, 307, 362, 410, 436, 469, 528, 542, 581, 587, 608, 651, 762, 767, 797, 815, 908, 924, 967, 987, 1029, 1048, 1056, 1091, 1130, 1190, 1212, 1225, 1259, 1352, 1372, 1384, 1405, 1415, 1455, 1466, 1474, 1481, 1487, 1774, 1996, 3028, 3044, 3056, 3073, 3110, 3115, 3151, 3162, 3164, 3842, 3858
Zero-point energy: 110.5 kcal/mol
Entropy at 298.15 K (vibrations below 60 cm^-1 counted as 60): 473.6 J/(mol K)
Rotational constants (GHz): 3.554, 0.340, 0.329

22
CC(=O)CCC=C=CB(O)O
H 1.19 1.88 1.88
B -3.38 -1.38 -1.47
C -1.11 -0.94 -0.52
C 2.57 0.90 0.61
O -3.32 -0.39 -2.41
H -0.87 1.33 0.70
O 2.75 1.09 -0.57
H -2.47 0.06 -2.40
C -0.08 -0.14 -0.62
H 4.64 0.67 1.05
C -2.20 -1.67 -0.49
H -2.27 -2.48 0.23
C 0.07 1.12 0.20
H 1.03 0.14 1.88
H -5.16 -1.86 -2.03
O -4.51 -2.13 -1.38
C 3.69 0.56 1.55
H 3.58 -0.48 1.88
C 1.18 1.00 1.23
H 0.73 -0.41 -1.28
H 0.29 1.95 -0.47
H 3.65 1.18 2.44

## CC(=O)CCC=C=CC#N, C8H9NO

Harmonic vibrations (cm^-1): 30, 54, 80, 96, 137, 152, 206, 260, 331, 347, 410, 461, 472, 556, 591, 666, 714, 772, 853, 878, 879, 948, 959, 1009, 1039, 1087, 1140, 1192, 1214, 1256, 1299, 1374, 1387, 1408, 1432, 1462, 1473, 1474, 1486, 1778, 2021, 2278, 3034, 3041, 3052, 3079, 3096, 3111, 3158, 3164, 3172
Zero-point energy: 93.7 kcal/mol
Entropy at 298.15 K (vibrations below 60 cm^-1 counted as 60): 436.0 J/(mol K)
Rotational constants (GHz): 1.819, 0.888, 0.717

19
CC(=O)CCC=C=CC#N
H -2.63 -0.93 -1.57
H -1.09 -0.18 -2.03
C 0.33 -1.32 0.21
H 0.95 -0.93 -0.60
O -1.88 -0.69 0.84
H -1.21 -1.93 -1.98
H 1.42 1.06 2.55
H 0.14 -1.16 2.34
C 0.83 -0.85 1.56
C 1.01 2.64 -1.34
C 0.61 1.47 0.71
C 0.98 0.65 1.65
H -0.84 2.65 -0.24
C -1.55 -1.01 -1.50
C 0.18 2.26 -0.25
H 0.40 -2.41 0.15
C -1.12 -0.97 -0.06
H 1.80 -1.30 1.78
N 1.67 2.95 -2.25

## CC(=O)CCC=C=CC(F)F, C8H10F2O

Harmonic vibrations (cm^-1): 41, 54, 57, 75, 117, 124, 158, 207, 261, 330, 408, 420, 440, 468, 494, 580, 596, 656, 730, 778, 853, 885, 894, 949, 1003, 1032, 1072, 1082, 1092, 1132, 1154, 1191, 1212, 1260, 1282, 1369, 1377, 1382, 1394, 1410, 1456, 1468, 1473, 1486, 1487, 1774, 2033, 3034, 3045, 3048, 3076, 3090, 3118, 3126, 3159, 3163, 3172
Zero-point energy: 103.3 kcal/mol
Entropy at 298.15 K (vibrations below 60 cm^-1 counted as 60): 460.5 J/(mol K)
Rotational constants (GHz): 1.512, 0.768, 0.584

21
CC(=O)CCC=C=CC(F)F
F -1.44 -1.68 -1.94
C -0.96 0.60 -1.79
H 1.09 2.50 1.57
C -0.59 -1.89 1.38
H 2.20 1.23 1.09
C -0.62 -0.70 -2.43
C -0.06 1.28 -1.13
H -0.94 -1.78 2.40
O 1.47 -1.15 0.42
H -0.21 -2.89 1.20
C 1.17 1.57 1.01
H -0.80 0.79 1.46
H 1.52 2.58 -0.95
H 0.40 0.47 2.69
C 0.25 0.53 1.61
F -0.86 -0.66 -3.77
H -1.43 -1.71 0.71
C 0.48 -0.87 1.07
C 0.89 1.86 -0.45
H 0.41 -1.00 -2.26
H -1.98 0.94 -1.90

## CC(=O)CCC=C=CCCl, C8H11ClO

Harmonic vibrations (cm^-1): 13, 26, 55, 67, 99, 112, 149, 197, 231, 310, 367, 396, 474, 534, 587, 645, 674, 737, 783, 852, 875, 898, 934, 938, 978, 1053, 1080, 1104, 1157, 1190, 1192, 1196, 1277, 1301, 1317, 1332, 1395, 1416, 1457, 1458, 1475, 1487, 1488, 1493, 1773, 2025, 3029, 3046, 3052, 3062, 3090, 3098, 3116, 3150, 3157, 3165, 3172
Zero-point energy: 106.8 kcal/mol
Entropy at 298.15 K (vibrations below 60 cm^-1 counted as 60): 465.6 J/(mol K)
Rotational constants (GHz): 1.548, 0.512, 0.398

21
CC(=O)CCC=C=CCCl
H 0.11 -1.09 -0.66
C 0.06 -0.05 -1.00
H 0.68 0.51 -0.30
C -1.43 -0.11 1.43
C 0.04 0.28 3.36
Cl 1.78 -0.14 3.17
H -1.40 1.49 -1.33
C 2.14 -0.43 -2.45
H 2.76 0.19 -1.81
C 0.70 0.03 -2.37
H -1.97 -0.11 -1.70
H -3.02 0.76 0.47
H -0.86 -1.64 2.73
C -1.37 0.45 -0.99
C -2.01 0.38 0.37
H -0.18 0.13 4.41
C -0.80 -0.59 2.48
H 2.23 -1.46 -2.10
H -0.06 1.33 3.10
H 2.49 -0.36 -3.48
O 0.10 0.44 -3.34